Conformers (computed, gas phase, atoms numbered as in the SMILES, hydrogens last, ±0.1 kcal/mol)

C#C[C@H]1CC[C@H](C)[C@@H](/C=C/[C@]2(O)CO[C@@H]3CNCC[C@H]3CN2)C1

conformer: shape | energy above the lowest (kcal/mol)
- 1: C6-C8-C9-C10 -121°; C9-C10-C11-O12 -4°; C10-C11-O12-H37 89°; C2 on C3 equatorial; C7 on C6 equatorial; C9 on C8 equatorial; O14 on C15 equatorial; C21 on C20 equatorial | 0.00
- 2: C6-C8-C9-C10 -123°; C9-C10-C11-O12 -107°; C10-C11-O12-H37 62°; C2 on C3 equatorial; C7 on C6 equatorial; C9 on C8 equatorial; O14 on C15 equatorial; C21 on C20 equatorial | 1.28
- 3: C6-C8-C9-C10 -121°; C9-C10-C11-O12 -102°; C10-C11-O12-H37 61°; C2 on C3 equatorial; C7 on C6 equatorial; C9 on C8 equatorial; O14 on C15 equatorial; C21 on C20 equatorial | 1.30
- 4: C6-C8-C9-C10 25°; C9-C10-C11-O12 -101°; C10-C11-O12-H37 59°; C2 on C3 equatorial; C7 on C6 equatorial; C9 on C8 equatorial; O14 on C15 equatorial; C21 on C20 equatorial | 2.84
- 5: C6-C8-C9-C10 -128°; C9-C10-C11-O12 -25°; C10-C11-O12-H37 -56°; C2 on C3 equatorial; C7 on C6 equatorial; C9 on C8 equatorial; O14 on C15 equatorial; C21 on C20 equatorial | 3.58

C#C[C@H]1CC[C@H](C)[C@@H](/C=C/[C@]2(O)CO[C@@H]3CNCC[C@@H]3CN2)C1

- 1: C6-C8-C9-C10 25°; C9-C10-C11-O12 123°; C10-C11-O12-H37 65° | 0.00
- 2: C6-C8-C9-C10 4°; C9-C10-C11-O12 3°; C10-C11-O12-H37 -179° | 1.23
- 3: C6-C8-C9-C10 2°; C9-C10-C11-O12 0°; C10-C11-O12-H37 178° | 1.26
- 4: C6-C8-C9-C10 7°; C9-C10-C11-O12 -132°; C10-C11-O12-H37 -175° | 1.51
- 5: C6-C8-C9-C10 5°; C9-C10-C11-O12 142°; C10-C11-O12-H37 177° | 2.12